## Electron affinities of radicals (calculated, isolated molecules, 298.15 K, from a machine-learned potential, ±0.6 kcal/mol)

| radical | anion | electron affinity (kcal/mol) |
| --- | --- | --- |
| CC([NH])CCC(F)(F)F | CC([NH-])CCC(F)(F)F | 29.6 |
| O=C(c1cnno1)C1(CCO)CC2=C(C1)N=C[N]2 | O=C(c1cnno1)C1(CCO)Cc2nc[n-]c2C1 | 71.3 |